# Calculated reaction energies (gas phase, 298.15 K, ±0.03 eV)

| reaction | type | ΔH (eV) | ΔG (eV) |
| --- | --- | --- | --- |
| CC1CSCCCC1B(O)O + hydrogen peroxide (OO) = CC1CS(=O)CCCC1B(O)O + water (O) | oxidation of the sulfur atom with hydrogen peroxide | -2.145 | -2.112 |
| CC1CSCCCC1B(O)O + chlorine (ClCl) = CC1CSC(Cl)CCC1B(O)O + hydrogen chloride (Cl) | chlorination of a saturated carbon | -1.186 | -1.173 |